# Heats of reaction, computed (isolated molecules, 298.15 K, machine-learned potential, ±3 kJ/mol)

reaction	ΔH (kJ/mol)
CSCOC(=O)c1cccc(N)c1 + ClCl → CSC(Cl)OC(=O)c1cccc(N)c1 + Cl	-117
CSCOC(=O)c1cccc(N)c1 + ClCl → CSCOC(=O)c1cc(N)ccc1Cl + Cl	-100
CSCOC(=O)c1cccc(N)c1 + ClCl → CSCOC(=O)c1ccc(Cl)c(N)c1 + Cl	-126
CSCOC(=O)c1cccc(N)c1 + O[N+](=O)[O-] → CSCOC(=O)c1cc(N)ccc1[N+](=O)[O-] + O	-109
CSCOC(=O)c1cccc(N)c1 + O → CSCO + Nc1cccc(C(=O)O)c1	8
CSCOC(=O)c1cccc(N)c1 + OO → CS(=O)COC(=O)c1cccc(N)c1 + O	-208
CSCOC(=O)c1cccc(N)c1 + ClCl → Nc1cccc(C(=O)OCSCCl)c1 + Cl	-112
CSCOC(=O)c1cccc(N)c1 + C → CSCOC=O + Cc1cccc(N)c1	47
O=C(O)c1ccc(CO)[nH]1 → O=Cc1ccc(C(=O)O)[nH]1 + [H][H]	55
O=C(O)c1ccc(CO)[nH]1 + ClCl → O=C(O)c1cc(Cl)c(CO)[nH]1 + Cl	-113
O=C(O)c1ccc(CO)[nH]1 → OCc1ccc[nH]1 + O=C=O	-3
O=C(O)c1ccc(CO)[nH]1 + CN → CNC(=O)c1ccc(CO)[nH]1 + O	-28
O=C(O)c1ccc(CO)[nH]1 + CO → COC(=O)c1ccc(CO)[nH]1 + O	-20
O=C(O)c1ccc(CO)[nH]1 + C → Cc1ccc(CO)[nH]1 + O=CO	52
O=C(O)c1ccc(CO)[nH]1 + O[N+](=O)[O-] → O=C(O)c1[nH]c(CO)cc1[N+](=O)[O-] + O	-118
O=C(O)c1ccc(CO)[nH]1 + ClCl → O=C(O)c1ccc(C(O)Cl)[nH]1 + Cl	-134
CC(=O)c1ccncc1CN + C#N → CC(O)(C#N)c1ccncc1CN	-55
CC(=O)c1ccncc1CN + CO → COC(C)(O)c1ccncc1CN	-44
CC(=O)c1ccncc1CN + O → CC(O)(O)c1ccncc1CN	-32
CC(=O)c1ccncc1CN + ClCl → NCc1cnccc1C(=O)CCl + Cl	-100
CC(=O)c1ccncc1CN + NO → CC(=NO)c1ccncc1CN + O	-45
CC(=O)c1ccncc1CN + ClCl → CC(=O)c1c(Cl)cncc1CN + Cl	-112
CC(=O)c1ccncc1CN + ClCl → CC(=O)c1ccnc(Cl)c1CN + Cl	-125
CC(=O)c1ccncc1CN + O[N+](=O)[O-] → CC(=O)c1c(CN)cncc1[N+](=O)[O-] + O	-105
C=COC(=O)CB(O)O + O → C=CO + O=C(O)CB(O)O	-1
C=COC(=O)CB(O)O + Cl → O=C(CB(O)O)OCCCl	-55
C=COC(=O)CB(O)O + BrBr → O=C(CB(O)O)OC(Br)CBr	-112
C=COC(=O)CB(O)O + C=CC=C → O=C(CB(O)O)OC1CC=CCC1	-177
C=COC(=O)CB(O)O + Br → CC(Br)OC(=O)CB(O)O	-78
C=COC(=O)CB(O)O + Br → O=C(CB(O)O)OCCBr	-67
C=COC(=O)CB(O)O + C → C=COC=O + CCB(O)O	65
C=COC(=O)CB(O)O + O → O=C(CB(O)O)OCCO	-39
CSSCN(C)C + ClCl → CSSC(Cl)N(C)C + Cl	-137
CSSCN(C)C + ClCl → CN(C)CSSCCl + Cl	-116
CSSCN(C)C + [H][H] → CN(C)CS + CS	-21